## Calculated enthalpies of isomers (isolated molecules, 298.15 K)

### C15H16 (±0.7 kcal/mol)

isomer: ΔH relative to the lowest isomer listed (kcal/mol)
- CC#C[C@H]1CCC=C1c1ccc(C)cc1: 0.0
- C#C[C@H]1CCC=C[C@@H]1Cc1ccccc1: 4.5
- C#C[C@H]1C=CCC[C@H]1Cc1ccccc1: 5.0

### C14H24BrF3O (±0.3 kcal/mol)

- CC(C)(C)CC(C)(C)[C@H]1C[C@]1(Br)CCOC(F)(F)F: 0.0
- CC(C)(C)CC(C)(C)[C@H]1C[C@@]1(Br)CCOC(F)(F)F: 0.8

### C14H18FN (±0.7 kcal/mol)

- Fc1ccncc1/C=C/C1CCCCCC1: 0.0
- CN(/C=C/C1CCC1)Cc1ccc(F)cc1: 24.9